## Bond strengths of CS(=O)C(=O)CCC(=O)CCl (calculated, isolated molecules, 298.15 K, some bonds left out, from a machine-learned potential, ±0.02 eV)

bond	radicals formed	bond dissociation enthalpy (eV)
C-H	[CH2]S(=O)C(=O)CCC(=O)CCl + hydrogen atom ([H])	4.389
C-H	CS(=O)C(=O)[CH]CC(=O)CCl + hydrogen atom ([H])	4.037
C-H	CS(=O)C(=O)C[CH]C(=O)CCl + hydrogen atom ([H])	3.978
C-H	CS(=O)C(=O)CCC(=O)[CH]Cl + hydrogen atom ([H])	3.877
C-C	[CH2]CC(=O)S(C)=O + O=[C]CCl	3.744
C-C	CS(=O)C(=O)CC[C]=O + [CH2]Cl	3.539
C-C	[CH2]C(=O)S(C)=O + [CH2]C(=O)CCl	3.455
C-Cl	[CH2]C(=O)CCC(=O)S(C)=O + chlorine atom ([Cl])	3.292
C-S	methyl radical ([CH3]) + O=[S]C(=O)CCC(=O)CCl	2.321
C-S	C[S]=O + O=[C]CCC(=O)CCl	2.035